# Geometry, calculated (isolated molecules, Å, at the energy minimum)

## CS(=O)(=O)CNC(=O)CBr, C4H8BrNO3S

18
CS(=O)(=O)CNC(=O)CBr
C -0.7077 0.9598 -1.8508
H 1.9564 -1.3448 -0.6663
H 0.0996 -1.5859 0.8871
H -1.3274 0.9879 -2.7443
C -0.6783 0.1384 2.6834
O 1.1545 -0.3715 -3.0997
C 0.1408 0.3815 1.4320
N 0.5015 -0.6853 0.6831
H -0.0440 1.8180 -1.8088
H 1.8169 0.4248 -0.4669
Br -1.3575 -1.6581 2.9370
H -1.3263 0.8993 -0.9608
S 0.2564 -0.5102 -1.9925
C 1.2703 -0.5137 -0.5106
H -0.0610 0.3686 3.5456
H -1.5335 0.8041 2.6651
O 0.4619 1.5271 1.1705
O -0.6228 -1.6401 -1.9031

Rotational constants (GHz): 1.671, 0.369, 0.332

## CS(=O)(=O)CNC(=O)CC(F)(F)F, C5H8F3NO3S

21
CS(=O)(=O)CNC(=O)CC(F)(F)F
H 0.7769 1.3181 0.4993
H -0.2036 -1.2468 -1.3390
F 1.7091 -1.7901 0.4892
H 0.8768 0.1701 2.9559
F 2.5450 0.1270 1.0116
C 1.9263 -0.9559 1.5111
C -1.0961 1.4667 -0.4373
H 0.2778 -1.4826 2.7240
H -2.0956 1.1056 -0.2119
N -0.1723 0.9864 0.5461
O -1.6079 1.5258 -2.9843
O 0.7512 1.2202 -2.2472
H -0.6092 -1.1410 -3.0733
O -1.5256 -0.6989 1.2258
C 0.6446 -0.5956 2.2173
F 2.7810 -1.5478 2.3435
H -1.0915 2.5541 -0.4958
C -0.4563 -0.1252 1.2802
C -0.8716 -0.8051 -2.0725
S -0.6488 0.9440 -2.0942
H -1.9102 -1.0290 -1.8485

Rotational constants (GHz): 1.349, 0.408, 0.374

## CS(=O)(=O)CNC(=O)CC(N)=O, C5H10N2O4S

22
CS(=O)(=O)CNC(=O)CC(N)=O
C -0.4197 1.6139 2.1756
O 0.1248 -0.8743 2.6996
H -2.2425 -1.4551 1.1405
C -1.7443 -0.5172 0.9001
H -1.2526 2.2433 1.8784
S -1.0060 -0.0249 2.4631
H 2.9723 0.2183 -2.6621
O -2.0819 0.0330 3.4092
N -0.7981 -0.6901 -0.1546
O 1.3281 -2.0523 -1.2175
H -0.1298 -0.4538 -2.9437
C 1.5497 -1.0009 -1.7966
N 2.7880 -0.6553 -2.2102
H 0.3438 1.5930 1.4047
H 0.8474 0.9372 -2.4930
H 3.5446 -1.2903 -2.0303
C 0.4542 -0.0102 -2.1345
H -2.4779 0.2389 0.6309
H -0.2303 -1.5271 -0.2168
C -0.5232 0.3170 -1.0144
H -0.0010 1.9394 3.1253
O -1.0457 1.4172 -0.9535

Rotational constants (GHz): 1.555, 0.453, 0.412